Heats of reaction, computed (gas phase, 298.15 K, ±0.7 kcal/mol):

reaction,ΔH (kcal/mol)
NCc1ccc[nH]1 + ClCl = NCc1ccc(Cl)[nH]1 + Cl,-27.4
NCc1ccc[nH]1 + ClCl = NCc1[nH]ccc1Cl + Cl,-28.3
CC(=O)OCC=CC(=O)CC(=O)O = CC(=O)C=CCOC(C)=O + O=C=O,-8.8
CC(=O)OCC=CC(=O)CC(=O)O + CO = COC(O)(C=CCOC(C)=O)CC(=O)O,-6.7
Nc1ccc(C=CC=CC=O)cc1 + O = Nc1ccc(CC(O)C=CC=O)cc1,-2.3
Nc1ccc(C=CC=CC=O)cc1 + [H][H] = Nc1ccc(CCC=CC=O)cc1,-20.1
CNOC(C)=O + ClCl = CNOC(=O)CCl + Cl,-22.3
CNOC(C)=O + C = CC + CNOC=O,10.3
CS(=O)(=O)c1cccc2ccccc12 + O[N+](=O)[O-] = CS(=O)(=O)c1cc([N+](=O)[O-])cc2ccccc12 + O,-28.5
CS(=O)(=O)c1cccc2ccccc12 + O[N+](=O)[O-] = CS(=O)(=O)c1c([N+](=O)[O-])ccc2ccccc12 + O,-19.8
C=COCC(=C)c1ccccc1 + ClCl = C=COCC(=C)c1cccc(Cl)c1 + Cl,-29.4
C=COCC(=C)c1ccccc1 + [H][H] = C=C(COCC)c1ccccc1,-27.2
NC(=O)COC(=O)CO + O = N + O=C(O)COC(=O)CO,2.0
NC(=O)COC(=O)CO + C = CC(=O)OCC(N)=O + CO,4.7